A distorted molecule, calculated positions (Å) and forces (kJ/mol/Å, ±0.9). Atoms in the order of the SMILES, hydrogens last

CC(=O)N[C@@H](CO)CF

Energy above the relaxed shape: 349.0 kJ/mol

atom x y z Fx Fy Fz
C1 0.098 -2.660 0.955 16.9 -52.2 -971.2
C2 -0.302 -1.184 0.456 777.2 -609.7 -102.6
O3 -1.357 -0.856 0.624 -1029.0 369.7 210.3
N4 0.552 -0.525 -0.305 771.7 -337.9 -132.8
C5 0.522 0.793 -0.789 -283.5 220.9 531.3
C6 -0.808 1.192 -1.433 -21.0 -7.2 35.1
O7 -1.907 1.600 -0.569 117.6 -274.9 73.8
C8 0.630 1.633 0.663 129.0 442.2 -463.3
F9 1.913 1.560 1.118 71.6 -90.0 51.7
H10 0.305 -2.651 1.859 161.5 19.1 829.6
H11 1.081 -3.077 0.416 -202.9 93.6 93.7
H12 -0.716 -3.417 0.747 71.0 124.5 11.6
H13 1.720 -0.957 -0.291 -481.6 148.7 8.4
H14 1.364 0.983 -1.365 122.1 38.6 -108.6
H15 -1.060 0.331 -2.066 -40.2 45.9 -20.1
H16 -0.557 2.074 -1.978 -21.8 43.2 -80.0
H17 -2.030 0.763 0.020 7.7 188.3 -122.7
H18 -0.059 1.305 1.360 -121.8 -80.3 125.1
H19 0.529 2.837 0.476 -44.3 -282.8 30.6